## Computed isomers (isolated molecules, 298.15 K)

### C5H11N (±1.2 kJ/mol)

isomer,enthalpy above the lowest of these (kJ/mol)
CC(C)(C)C=N,0.0
C=CN(C)CC,65.2

### C4H7NO3 (±1.5 kJ/mol)

isomer,enthalpy above the lowest of these (kJ/mol)
O=C(O)CC/N=C/O,0.0
CC(=O)OC/N=C/O,31.1
CO/C=N/CC(=O)O,56.3
C/[N+]([O-])=C/CC(=O)O,164.7
CC(=O)O/C=[N+](/C)[O-],231.6
COC(=O)/C=[N+](\C)[O-],232.5

### C15H22N4 (±3 kJ/mol)

isomer,enthalpy above the lowest of these (kJ/mol)
c1ncc2c(n1)C[C@@H](C[C@@H]1CCC[C@@H]3CNC[C@@H]31)N2,0.0
C[C@H]1CC[C@H](/N=C/[C@@H]2CCc3ncnnc3C2)CC1,65.0
C(=C/[C@@H]1CC[C@H]2CCNC[C@H]2NC1)/c1cncnc1,87.2
CN1CNCCCC[C@@]1(C#N)CCc1cccnc1,102.2
C=C[C@@H]1CC[C@@H](/C=N/c2cncnn2)[C@H](C(C)C)C1,161.8
C#C[C@@H]1NCCCN(C#C)[C@@H]2N[C@@H]3NCC[C@@H]3C[C@@H]12,423.6